Conformers, computed (gas phase, atoms numbered as in the SMILES, hydrogens last, ±0.1 kcal/mol)

**N#C[C@H](CF)CCO**

| conformer | shape | ΔE (kcal/mol) |
| --- | --- | --- |
| 1 | C2-C3-C4-F5 -66°; C2-C3-C6-C7 -62°; C3-C6-C7-O8 -60°; C6-C7-O8-H16 174° | 0.00 |
| 2 | C2-C3-C4-F5 -71°; C2-C3-C6-C7 178°; C3-C6-C7-O8 53°; C6-C7-O8-H16 175° | 0.73 |
| 3 | C2-C3-C4-F5 70°; C2-C3-C6-C7 58°; C3-C6-C7-O8 68°; C6-C7-O8-H16 -176° | 0.93 |
| 4 | C2-C3-C4-F5 -67°; C2-C3-C6-C7 -66°; C3-C6-C7-O8 -60°; C6-C7-O8-H16 -77° | 1.15 |
| 5 | C2-C3-C4-F5 -72°; C2-C3-C6-C7 -180°; C3-C6-C7-O8 52°; C6-C7-O8-H16 74° | 1.25 |

**O=C(Cc1cccs1)O/N=C/S**

| conformer | shape | ΔE (kcal/mol) |
| --- | --- | --- |
| 1 | O1-C2-C3-C4 96°; C2-C3-C4-C5 -91°; O1-C2-O9-N10 -4°; C2-O9-N10-C11 177°; N10-C11-S12-H19 -1° | 0.00 |
| 2 | O1-C2-C3-C4 -100°; C2-C3-C4-C5 77°; O1-C2-O9-N10 1°; C2-O9-N10-C11 171°; N10-C11-S12-H19 0° | 0.04 |
| 3 | O1-C2-C3-C4 101°; C2-C3-C4-C5 -68°; O1-C2-O9-N10 179°; C2-O9-N10-C11 171°; N10-C11-S12-H19 3° | 0.12 |
| 4 | O1-C2-C3-C4 -96°; C2-C3-C4-C5 -93°; O1-C2-O9-N10 3°; C2-O9-N10-C11 176°; N10-C11-S12-H19 0° | 0.26 |
| 5 | O1-C2-C3-C4 -133°; C2-C3-C4-C5 -109°; O1-C2-O9-N10 -2°; C2-O9-N10-C11 170°; N10-C11-S12-H19 0° | 0.35 |

**O=C(Cc1cccs1)O/N=C\S**

| conformer | shape | ΔE (kcal/mol) |
| --- | --- | --- |
| 1 | O1-C2-C3-C4 -129°; C2-C3-C4-C5 85°; O1-C2-O9-N10 -3°; C2-O9-N10-C11 166°; N10-C11-S12-H19 -2° | 0.00 |
| 2 | O1-C2-C3-C4 -152°; C2-C3-C4-C5 -100°; O1-C2-O9-N10 -1°; C2-O9-N10-C11 169°; N10-C11-S12-H19 -2° | 0.03 |
| 3 | O1-C2-C3-C4 -101°; C2-C3-C4-C5 55°; O1-C2-O9-N10 -177°; C2-O9-N10-C11 -171°; N10-C11-S12-H19 0° | 0.58 |

**C=C[C@H](C[C@@H](C=C)C1CCC1)c1cccs1**

| conformer | shape | ΔE (kcal/mol) |
| --- | --- | --- |
| 1 | C1-C2-C3-C4 128°; C2-C3-C4-C5 173°; C3-C4-C5-C6 169°; C4-C5-C6-C7 -119°; C4-C5-C8-C9 74° | 0.00 |
| 2 | C1-C2-C3-C4 -117°; C2-C3-C4-C5 67°; C3-C4-C5-C6 71°; C4-C5-C6-C7 11°; C4-C5-C8-C9 170° | 0.32 |
| 3 | C1-C2-C3-C4 -114°; C2-C3-C4-C5 -179°; C3-C4-C5-C6 177°; C4-C5-C6-C7 -116°; C4-C5-C8-C9 -61° | 0.49 |
| 4 | C1-C2-C3-C4 -112°; C2-C3-C4-C5 -70°; C3-C4-C5-C6 74°; C4-C5-C6-C7 -132°; C4-C5-C8-C9 170° | 0.57 |
| 5 | C1-C2-C3-C4 -118°; C2-C3-C4-C5 64°; C3-C4-C5-C6 61°; C4-C5-C6-C7 -123°; C4-C5-C8-C9 -74° | 1.11 |

**CS[C@H](Cc1cccs1)OC(C)=O**

| conformer | shape | ΔE (kcal/mol) |
| --- | --- | --- |
| 1 | C1-S2-C3-C4 -175°; S2-C3-C4-C5 174°; C3-C4-C5-C6 -99°; S2-C3-O10-C11 -109°; C3-O10-C11-C12 -175° | 0.00 |
| 2 | C1-S2-C3-C4 55°; S2-C3-C4-C5 168°; C3-C4-C5-C6 -107°; S2-C3-O10-C11 -93°; C3-O10-C11-C12 -180° | 0.65 |
| 3 | C1-S2-C3-C4 -112°; S2-C3-C4-C5 67°; C3-C4-C5-C6 -97°; S2-C3-O10-C11 -80°; C3-O10-C11-C12 175° | 0.97 |
| 4 | C1-S2-C3-C4 -172°; S2-C3-C4-C5 70°; C3-C4-C5-C6 -110°; S2-C3-O10-C11 -154°; C3-O10-C11-C12 180° | 1.26 |
| 5 | C1-S2-C3-C4 -171°; S2-C3-C4-C5 76°; C3-C4-C5-C6 74°; S2-C3-O10-C11 -156°; C3-O10-C11-C12 179° | 1.44 |

**CN(C)C(=O)/C=C/[C@H](O)[Si](C)(C)C**

| conformer | shape | ΔE (kcal/mol) |
| --- | --- | --- |
| 1 | C1-N2-C4-O5 -161°; N2-C4-C6-C7 -167°; C6-C7-C8-O9 15°; C7-C8-O9-H23 58°; C7-C8-Si10-C11 -174° | 0.00 |
| 2 | C1-N2-C4-O5 1°; N2-C4-C6-C7 168°; C6-C7-C8-O9 14°; C7-C8-O9-H23 59°; C7-C8-Si10-C11 -57° | 0.11 |
| 3 | C1-N2-C4-O5 7°; N2-C4-C6-C7 -176°; C6-C7-C8-O9 11°; C7-C8-O9-H23 -178°; C7-C8-Si10-C11 -63° | 1.13 |
| 4 | C1-N2-C4-O5 164°; N2-C4-C6-C7 164°; C6-C7-C8-O9 9°; C7-C8-O9-H23 -71°; C7-C8-Si10-C11 72° | 1.30 |
| 5 | C1-N2-C4-O5 160°; N2-C4-C6-C7 162°; C6-C7-C8-O9 -143°; C7-C8-O9-H23 54°; C7-C8-Si10-C11 177° | 1.57 |